**Calculated bond dissociation enthalpy by substituent (gas phase, 298.15 K, machine-learned potential, ±0.02 eV)**

substituent: molecule; product; bond dissociation enthalpy (eV)
methylsulfonyl: C#CCCC(O)S(C)(=O)=O; C#CCC[C](O)S(C)(=O)=O + [H]; 4.021
aminomethyl: C#CCCC(O)CN; C#CCC[C](O)CN + [H]; 4.034
ethyl: C#CCCC(O)CC; C#CCC[C](O)CC + [H]; 4.061
amino: C#CCCC(N)O; C#CCC[C](N)O + [H]; 4.062
hydroxymethyl: C#CCCC(O)CO; C#CCC[C](O)CO + [H]; 4.084
H: C#CCCCO; C#CCC[CH]O + [H]; 4.086
fluoromethyl: C#CCCC(O)CF; C#CCC[C](O)CF + [H]; 4.091
carboxymethyl: C#CCCC(O)CC(=O)O; C#CCC[C](O)CC(=O)O + [H]; 4.100
hydroxy: C#CCCC(O)O; C#CCC[C](O)O + [H]; 4.172
phenoxy: C#CCCC(O)Oc1ccccc1; C#CCC[C](O)Oc1ccccc1 + [H]; 4.181

acetyl: CC(=O)Nc1cc2cccc(C(C)=O)c2[nH]1; CC(=O)Nc1cc2[c]ccc(C(C)=O)c2[nH]1 + [H]; 4.895
formyl: CC(=O)Nc1cc2cccc(C=O)c2[nH]1; CC(=O)Nc1cc2[c]ccc(C=O)c2[nH]1 + [H]; 4.895
methoxycarbonyl: COC(=O)c1cccc2cc(NC(C)=O)[nH]c12; COC(=O)c1cc[c]c2cc(NC(C)=O)[nH]c12 + [H]; 4.896
carboxy: CC(=O)Nc1cc2cccc(C(=O)O)c2[nH]1; CC(=O)Nc1cc2[c]ccc(C(=O)O)c2[nH]1 + [H]; 4.896
H: CC(=O)Nc1cc2ccccc2[nH]1; CC(=O)Nc1cc2[c]cccc2[nH]1 + [H]; 4.898
carbamoyl: CC(=O)Nc1cc2cccc(C(N)=O)c2[nH]1; CC(=O)Nc1cc2[c]ccc(C(N)=O)c2[nH]1 + [H]; 4.900
aminomethyl: CC(=O)Nc1cc2cccc(CN)c2[nH]1; CC(=O)Nc1cc2[c]ccc(CN)c2[nH]1 + [H]; 4.902
methylsulfonyl: CC(=O)Nc1cc2cccc(S(C)(=O)=O)c2[nH]1; CC(=O)Nc1cc2[c]ccc(S(C)(=O)=O)c2[nH]1 + [H]; 4.903
hydroxymethyl: CC(=O)Nc1cc2cccc(CO)c2[nH]1; CC(=O)Nc1cc2[c]ccc(CO)c2[nH]1 + [H]; 4.904
methylthio: CSc1cccc2cc(NC(C)=O)[nH]c12; CSc1cc[c]c2cc(NC(C)=O)[nH]c12 + [H]; 4.904
cyclopropyl: CC(=O)Nc1cc2cccc(C3CC3)c2[nH]1; CC(=O)Nc1cc2[c]ccc(C3CC3)c2[nH]1 + [H]; 4.905
ethyl: CCc1cccc2cc(NC(C)=O)[nH]c12; CCc1cc[c]c2cc(NC(C)=O)[nH]c12 + [H]; 4.907
isopropyl: CC(=O)Nc1cc2cccc(C(C)C)c2[nH]1; CC(=O)Nc1cc2[c]ccc(C(C)C)c2[nH]1 + [H]; 4.908
ethynyl: C#Cc1cccc2cc(NC(C)=O)[nH]c12; C#Cc1cc[c]c2cc(NC(C)=O)[nH]c12 + [H]; 4.909
mercapto: CC(=O)Nc1cc2cccc(S)c2[nH]1; CC(=O)Nc1cc2[c]ccc(S)c2[nH]1 + [H]; 4.909
tert-butyl: CC(=O)Nc1cc2cccc(C(C)(C)C)c2[nH]1; CC(=O)Nc1cc2[c]ccc(C(C)(C)C)c2[nH]1 + [H]; 4.910
vinyl: C=Cc1cccc2cc(NC(C)=O)[nH]c12; C=Cc1cc[c]c2cc(NC(C)=O)[nH]c12 + [H]; 4.910
trifluoromethyl: CC(=O)Nc1cc2cccc(C(F)(F)F)c2[nH]1; CC(=O)Nc1cc2[c]ccc(C(F)(F)F)c2[nH]1 + [H]; 4.912
cyano: CC(=O)Nc1cc2cccc(C#N)c2[nH]1; CC(=O)Nc1cc2[c]ccc(C#N)c2[nH]1 + [H]; 4.912
nitro: CC(=O)Nc1cc2cccc([N+](=O)[O-])c2[nH]1; CC(=O)Nc1cc2[c]ccc([N+](=O)[O-])c2[nH]1 + [H]; 4.918
bromo: CC(=O)Nc1cc2cccc(Br)c2[nH]1; CC(=O)Nc1cc2[c]ccc(Br)c2[nH]1 + [H]; 4.923
dimethylamino: CC(=O)Nc1cc2cccc(N(C)C)c2[nH]1; CC(=O)Nc1cc2[c]ccc(N(C)C)c2[nH]1 + [H]; 4.925
acetamido: CC(=O)Nc1cc2cccc(NC(C)=O)c2[nH]1; CC(=O)Nc1cc2[c]ccc(NC(C)=O)c2[nH]1 + [H]; 4.926
chloro: CC(=O)Nc1cc2cccc(Cl)c2[nH]1; CC(=O)Nc1cc2[c]ccc(Cl)c2[nH]1 + [H]; 4.927
acetoxy: CC(=O)Nc1cc2cccc(OC(C)=O)c2[nH]1; CC(=O)Nc1cc2[c]ccc(OC(C)=O)c2[nH]1 + [H]; 4.928
amino: CC(=O)Nc1cc2cccc(N)c2[nH]1; CC(=O)Nc1cc2[c]ccc(N)c2[nH]1 + [H]; 4.938
methoxy: COc1cccc2cc(NC(C)=O)[nH]c12; COc1cc[c]c2cc(NC(C)=O)[nH]c12 + [H]; 4.939
fluoro: CC(=O)Nc1cc2cccc(F)c2[nH]1; CC(=O)Nc1cc2[c]ccc(F)c2[nH]1 + [H]; 4.941
hydroxy: CC(=O)Nc1cc2cccc(O)c2[nH]1; CC(=O)Nc1cc2[c]ccc(O)c2[nH]1 + [H]; 4.942